Reaction thermochemistry (computed, gas phase, 298.15 K, from a machine-learned potential, ±3 kJ/mol)

reaction	heat of reaction (kJ/mol)	Gibbs energy of reaction (kJ/mol)
O=CC1CCCC(CO)O1 + methanol, CO → COC(O)C1CCCC(CO)O1	-42.8	10.6
O=CC1CCCC(CO)O1 + hydroxylamine, NO → OCC1CCCC(C=NO)O1 + water, O	-56.3	-49.4
O=CC1CCCC(CO)O1 → C=C1CCCC(C=O)O1 + water, O	45.4	-0.9
O=CC1CCCC(CO)O1 + hydrogen cyanide, C#N → N#CC(O)C1CCCC(CO)O1	-63.2	-15.8
C=COC(C=C)C(F)F + water, O → C=CC(OCCO)C(F)F	-24.1	20.8
C=COC(C=C)C(F)F + 1,3-butadiene, C=CC=C → C=COC(C(F)F)C1CC=CCC1	-166.3	-103.5
C=COC(C=C)C(F)F + hydrogen chloride, Cl → C=CC(OC(C)Cl)C(F)F	-76.1	-32.3
C=COC(C=C)C(F)F + hydrogen, [H][H] → C=COC(CC)C(F)F	-131.6	-95.9
COC(=O)C1CN(N)CCO1 + chlorine, ClCl → COC(=O)C1OCCN(N)C1Cl + hydrogen chloride, Cl	-122.0	-119.8
COC(=O)C1CN(N)CCO1 + water, O → methanol, CO + NN1CCOC(C(=O)O)C1	12.7	8.1
COC(=O)C1CN(N)CCO1 + chlorine, ClCl → COC(=O)C1(Cl)CN(N)CCO1 + hydrogen chloride, Cl	-128.0	-124.8
COC(=O)C1CN(N)CCO1 + methane, C → CC1CN(N)CCO1 + methyl formate, COC=O	15.5	7.1
COOC(=O)Cc1cccs1 + methane, C → COOC(C)=O + 2-methylthiophene, Cc1cccs1	3.0	-10.7
COOC(=O)Cc1cccs1 + chlorine, ClCl → COOC(=O)C(Cl)c1cccs1 + hydrogen chloride, Cl	-101.0	-97.9
COOC(=O)Cc1cccs1 + nitric acid, O[N+](=O)[O-] → COOC(=O)Cc1cc([N+](=O)[O-])cs1 + water, O	-121.2	-114.0
COOC(=O)Cc1cccs1 + chlorine, ClCl → O=C(Cc1cccs1)OOCCl + hydrogen chloride, Cl	-124.2	-120.2
O=C(Br)CC(F)F + chlorine, ClCl → O=C(Br)CC(F)(F)Cl + hydrogen chloride, Cl	-110.3	-105.8
O=C(Br)CC(F)F + methane, C → CC(=O)Br + CC(F)F	-9.2	-18.2
O=C(Br)CC(F)F + methane, C → CCC(F)F + O=CBr	29.2	21.4
O=C(Br)CC(F)F + chlorine, ClCl → O=C(Br)C(Cl)C(F)F + hydrogen chloride, Cl	-90.9	-87.5
CC(=N)OCC(C)=O + methanol, CO → COC(C)(O)COC(C)=N	-48.1	9.8
CC(=N)OCC(C)=O + methane, C → ethane, CC + CC(=O)COC=N	38.4	35.9
CC(=N)OCC(C)=O + hydrogen cyanide, C#N → CC(=N)OCC(C)(O)C#N	-52.0	-4.6
CC(=N)OCC(C)=O + methylamine, CN → CN=C(C)COC(C)=N + water, O	0.6	2.6
CS(=O)(=O)c1ccc2nc(C=O)[nH]c2c1 + hydrogen, [H][H] → CS(=O)(=O)c1ccc2nc(CO)[nH]c2c1	-71.9	-38.1
CS(=O)(=O)c1ccc2nc(C=O)[nH]c2c1 + methanol, CO → COC(O)c1nc2ccc(S(C)(=O)=O)cc2[nH]1	-45.5	7.2
CS(=O)(=O)c1ccc2nc(C=O)[nH]c2c1 + methane, C → formaldehyde, C=O + Cc1nc2ccc(S(C)(=O)=O)cc2[nH]1	37.5	29.2
CS(=O)(=O)c1ccc2nc(C=O)[nH]c2c1 + nitric acid, O[N+](=O)[O-] → CS(=O)(=O)c1ccc2nc(C=O)[nH]c2c1[N+](=O)[O-] + water, O	-91.7	-83.3
c1nncc2c[nH]cc12 + chlorine, ClCl → Clc1nncc2c[nH]cc12 + hydrogen chloride, Cl	-131.4	-131.0
c1nncc2c[nH]cc12 + nitric acid, O[N+](=O)[O-] → O=[N+]([O-])c1[nH]cc2cnncc12 + water, O	-121.9	-117.5
c1nncc2c[nH]cc12 + chlorine, ClCl → Clc1[nH]cc2cnncc12 + hydrogen chloride, Cl	-108.5	-108.9
c1nncc2c[nH]cc12 + nitric acid, O[N+](=O)[O-] → O=[N+]([O-])c1nncc2c[nH]cc12 + water, O	-118.8	-114.6